**Deprotonation enthalpies of c1cc2c(s1)CCNC2, calculated (gas phase, 298.15 K, from a machine-learned potential, ±2 kJ/mol)**

ion formed,atom,deprotonation enthalpy (kJ/mol)
c1cc2c(s1)CC[N-]C2,N,1608